# Geometry, calculated (gas phase, Å, at the energy minimum)

16
C4H11P
C 0.4257 0.2384 -1.6774
H -0.6166 2.2542 1.9935
C -0.0911 -2.1207 -0.2829
C -0.3461 0.3349 1.0196
H -0.4149 -0.2367 1.9478
H -0.6514 0.2394 -1.8570
H 0.7904 1.2643 -1.6949
H 0.1408 2.3624 0.4104
H -1.1267 -1.9379 -0.5759
C 0.0872 1.7658 1.3208
H -0.0811 -2.6804 0.6517
H -1.3383 0.3213 0.5588
H 0.9187 -0.3016 -2.4852
H 0.3886 -2.7336 -1.0453
P 0.8437 -0.5538 -0.0722
H 1.0710 1.7838 1.7881

Structure: CCP(C)C

14
C3H8O2S
C 0.2288 -0.6196 0.5750
C 0.2075 -2.0332 0.0145
C -0.1708 2.0955 0.1229
H 0.8956 -2.1219 -0.8229
H -0.8703 2.1070 0.9538
H 1.2254 -0.3249 0.9016
H -0.4607 2.8315 -0.6229
H 0.8483 2.2755 0.4527
H -0.4761 -0.4963 1.3964
O 0.7428 0.5096 -1.7202
H -0.7917 -2.2931 -0.3263
S -0.2561 0.5297 -0.6905
H 0.5065 -2.7369 0.7878
O -1.6291 0.2772 -1.0217

Structure: CCS(C)(=O)=O

13
C3H8OS
H -0.5588 -2.3583 0.6618
H 1.0326 -0.1721 -0.8067
H 1.0847 -0.4841 0.9473
H 0.8313 -2.6413 -0.3881
C -0.0112 -1.9789 -0.1998
H -0.7404 2.8599 0.4737
H 0.6293 2.0273 1.2527
C 0.4744 -0.5616 0.0460
H 0.5605 2.1790 -0.5375
C -0.0169 2.0550 0.3768
H -0.6712 -2.0020 -1.0645
S -0.9493 0.5253 0.2687
O -1.6651 0.5516 -1.0303

Structure: CC[S@@](C)=O

18
C8H9F
C 0.3591 -0.1833 0.1022
H -1.5769 -1.7152 -2.2556
C -1.2647 -1.3189 -1.3010
F -3.2789 -2.0607 -0.3471
C -0.0383 -0.6847 -1.1368
H 1.1617 2.2187 -1.0132
C 1.5348 2.0376 -0.0057
C -2.0927 -1.4440 -0.2015
C -1.7394 -0.9603 1.0441
H -2.4137 -1.0832 1.8784
H 2.4005 0.1122 -0.4312
C 1.6694 0.5388 0.2569
H -0.2155 0.0487 2.1551
H 2.0535 0.3779 1.2652
C -0.5083 -0.3294 1.1842
H 0.6226 -0.5842 -1.9882
H 2.4946 2.5415 0.1000
H 0.8323 2.4886 0.6945

Structure: CCc1ccc(F)cc1

18
C8H10
H -2.3923 0.0673 0.4426
C -0.3630 -0.4669 -1.1965
H -1.2776 -0.2424 -1.7313
H 0.9511 -0.3505 1.9138
C 1.9800 -1.0537 0.1675
H -0.4682 2.2580 1.3767
H -2.2310 2.3516 1.4347
C 0.8871 -0.5272 0.8473
C -1.4588 0.3908 0.9056
H 0.6558 -1.1778 -2.9448
H 2.8882 -1.2858 0.7061
C -1.3869 1.9169 0.9009
H 2.7496 -1.7002 -1.7307
H -1.3933 2.2982 -0.1197
C -0.2976 -0.2267 0.1758
H -1.4724 0.0298 1.9351
C 0.7265 -0.9933 -1.8820
C 1.9026 -1.2880 -1.2011

Structure: CCc1ccccc1

19
C5H12FN
H -0.0862 -0.1804 -1.7528
C -0.4650 -0.0583 -0.7245
H -0.8883 -0.7334 1.8963
H -1.4790 -1.9424 -0.8351
H 2.5053 0.6964 0.6119
F -2.7104 -0.6607 1.0580
C -0.8153 -1.4208 -0.1439
H 0.0767 -2.0403 -0.0352
H 0.8387 2.2025 -1.3491
C 0.5161 2.0742 -0.3036
C 1.8213 0.1174 -0.0058
H -1.3789 0.5328 -0.7857
C -1.4890 -1.3168 1.2014
H 1.8364 -0.9097 0.3519
H 2.1961 0.1286 -1.0420
H -0.4744 2.5109 -0.1926
N 0.4865 0.6787 0.0954
H -1.6989 -2.2995 1.6210
H 1.2084 2.6208 0.3345

Structure: CN(C)CCCF